Computed isomers (gas phase, 298.15 K):

**C7H8O2 (±0.8 kJ/mol)**

isomer: relative enthalpy (kJ/mol)
C#C[C@@H]1C[C@@H](C=O)CO1: 0.0
C#C[C@@H]1C[C@H](C=O)CO1: 2.2

**C12H13N5O3 (±4 kJ/mol)**

CN(CC(N)=O)c1ccccc1OC(=O)c1ncn[nH]1: 0.0
O=C(Nc1ccccc1CCO)/C(=N/O)c1nnc[nH]1: 134.4
Cc1cc(/C=N/c2c[nH]c(COC=O)c2/C=N/O)n[nH]1: 230.1
N[C@@H](OCC(=O)O[C@@H]1Cc2ccccc21)c1nn[nH]n1: 244.5
O=C(N[C@@H]1CCc2ccccc2N1)N(O)c1cnon1: 289.9
CC(=O)c1c(C=O)nnnc1/N=C/[C@@H]1C[C@H]1C/C=N/O: 483.8

**C9H11F2NO (±1 kJ/mol)**

CC(=O)N/C=C/C=C/C=C/C(F)F: 0.0
CC(=O)N/C=C/C=C/C=C\C(F)F: 8.2
CC(=O)N/C=C/C=C\C=C\C(F)F: 8.2
CC(=O)N/C=C/C=C\C=C/C(F)F: 14.9

**C10H14FN3O2S2 (±1.2 kJ/mol)**

NS(=O)(=O)[C@@H](Sc1ccccn1)[C@@H]1C[C@@H](F)CN1: 0.0
NS(=O)(=O)[C@@H](Sc1ccccn1)[C@H]1C[C@@H](F)CN1: 1.5
NS(=O)(=O)[C@@H](Sc1ccccn1)[C@H]1C[C@H](F)CN1: 1.7
NS(=O)(=O)[C@@H](Sc1ccccn1)[C@@H]1C[C@H](F)CN1: 6.9

**C3H6BrNOS (±0.7 kJ/mol)**

C[S@@](=O)[C@H]1C[N@]1Br: 0.0
C[S@@](=O)[C@@H]1C[N@@]1Br: 3.6
C[S@@](=O)[C@@H]1C[N@]1Br: 12.6
C[S@@](=O)[C@H]1C[N@@]1Br: 14.9

**C10H10FNO2 (±1 kJ/mol)**

O=C(CCF)/N=C/Oc1ccccc1: 0.0
O=C(CCF)/N=C\Oc1ccccc1: 8.8

**C14H13N7OS (±4 kJ/mol)**

O=C(Nc1nccnn1)Nc1ccccc1CCc1csnn1: 0.0
C#CCN(C)c1cnc(CC)c(NC(=O)c2nc(C#N)ns2)n1: 129.4
CSc1n[nH]c(CNc2cccc(C(=O)c3ccnnn3)c2)n1: 153.0

**C6H9NO3S (±0.9 kJ/mol)**

C[S@@](=O)C[C@@H](C#N)CC(=O)O: 0.0
C[S@@](=O)C[C@H](C#N)CC(=O)O: 2.8